## Calculated heats of reaction (gas phase, 298.15 K, from a machine-learned potential, ±0.6 kcal/mol)

reaction: type | ΔH (kcal/mol) | ΔG (kcal/mol) | log10 K
- O=C(C[SiH3])NO + water (O) → hydroxylamine (NO) + O=C(O)C[SiH3]: hydrolysis of the C(=O)-N bond | 3.4 | 2.1 | -1.6
- O=C(C[SiH3])NO + methane (C) → CC(=O)NO + C[SiH3]: exchange of groups with methane | 1.0 | -0.3 | 0.2
- O=C(C[SiH3])NO + methane (C) → CC[SiH3] + O=CNO: exchange of groups with methane | 11.4 | 9.5 | -7.0
- O=C(C[SiH3])NO + chlorine (ClCl) → O=C(NO)C([SiH3])Cl + hydrogen chloride (Cl): chlorination of a saturated carbon | -25.4 | -24.8 | 18.2
- O=CCC(=O)NO + hydrogen peroxide (OO) → O=C(O)CC(=O)NO + water (O): oxidation of the C(=O)-H group with hydrogen peroxide | -88.5 | -87.1 | 63.9
- O=CCC(=O)NO + hydroxylamine (NO) → O=C(CC=NO)NO + water (O): oxime formation | -13.3 | -11.4 | 8.4
- O=CCC(=O)NO + hydrogen cyanide (C#N) → N#CC(O)CC(=O)NO: addition of hydrogen cyanide to the carbonyl group | -14.3 | -2.9 | 2.1
- O=CCC(=O)NO + water (O) → hydroxylamine (NO) + O=CCC(=O)O: hydrolysis of the C(=O)-N bond | 5.0 | 3.0 | -2.2
- CC(=O)OCC(=O)O + chlorine (ClCl) → CC(=O)OC(Cl)C(=O)O + hydrogen chloride (Cl): chlorination of a saturated carbon | -24.4 | -23.8 | 17.4
- CC(=O)OCC(=O)O + chlorine (ClCl) → O=C(O)COC(=O)CCl + hydrogen chloride (Cl): chlorination of a saturated carbon | -22.7 | -21.7 | 15.9
- CC(=O)OCC(=O)O + water (O) → acetic acid (CC(=O)O) + O=C(O)CO: hydrolysis of the C(=O)-O bond | 1.3 | -0.1 | 0.1
- CC(=O)OCC(=O)O + methane (C) → acetic acid (CC(=O)O) + methyl acetate (COC(C)=O): exchange of groups with methane | 1.4 | -1.4 | 1.1